## Geometry (calculated, gas phase, Å, at the energy minimum)

### C[C@H]1CCSC[C@@H]1NNC#N, C7H13N3S

Rotational constants (GHz): 1.370, 0.673, 0.483

24
C7H13N3S
C 0.4004 0.3160 0.2599
H -1.6909 -2.4462 0.2465
H -0.4318 -0.9573 -1.2349
N 2.2042 1.8409 -0.1745
H 1.3334 0.6615 -1.5337
N 1.5888 0.6113 -0.5518
H -0.9960 1.5157 -0.8742
H 0.5271 -3.0996 -0.3675
N 1.5142 3.8675 -1.4802
H 0.7394 0.2481 1.2962
H -1.0716 -1.6114 1.6653
H 3.1992 1.7261 -0.0660
H -0.2466 2.3703 0.4741
H -3.3646 -0.8486 1.1362
H 1.8035 -1.9217 -0.6966
H -2.8557 -0.3632 -0.4802
C 0.9396 -2.1346 -0.0736
H 1.2833 -2.2183 0.9589
C -0.6580 1.4122 0.1610
S -2.0754 1.1154 1.2301
C 1.8640 2.9350 -0.8823
C -1.3600 -1.4736 0.6202
C -0.1284 -1.0515 -0.1831
C -2.5181 -0.4940 0.5500

### C[C@H]1CCc2[nH]cc(/N=N/c3cccc(F)c3)c21, C14H14FN3

Rotational constants (GHz): 0.963, 0.200, 0.169

32
C14H14FN3
H 0.6364 -2.8266 -2.3711
C -0.2080 -0.9419 1.9744
C 0.6139 2.1549 -2.8095
H 0.4840 -0.1273 2.1877
H -1.7571 0.3469 1.1933
H 0.3930 -4.5617 -0.5648
H -1.1666 -3.8550 2.3029
H 0.8803 3.4856 -4.4629
C -0.0063 -2.1048 2.9908
C 0.3183 -1.3710 -0.7116
H 0.7579 1.2521 -3.3819
C -1.6310 -0.3914 1.9839
H 1.0052 -2.0516 3.3923
H 0.5355 -4.2028 2.5895
C -0.1567 -3.4461 2.2201
H -0.6999 -2.0349 3.8281
C 0.6803 3.4054 -3.4040
C 0.3567 2.0619 -1.4394
C 0.2406 4.4399 -1.3039
C 0.1690 3.2108 -0.6756
H -2.3521 -1.1942 1.8198
C 0.1190 -1.6282 0.6815
H -0.0276 3.1347 0.3834
N 0.3255 -3.5777 -0.3875
F 0.0580 5.5507 -0.5701
C 0.4935 4.5677 -2.6562
N 0.4035 -0.1862 -1.4293
H 0.5433 5.5490 -3.1033
N 0.2666 0.8418 -0.7143
C 0.4504 -2.6018 -1.3363
H -1.8566 0.0814 2.9404
C 0.1310 -2.9796 0.8335